**Electron affinities of radicals, computed (gas phase, 298.15 K, machine-learned potential, ±1.8 kJ/mol)**

radical,anion,electron affinity (kJ/mol)
[NH]CC=NO,[NH-]CC=NO,108
NCC=N[O],NCC=N[O-],160
N#CCC=N[O],N#CCC=N[O-],213
N#C[CH]C=NO,N#C[CH-]C=NO,218
O=C(O)[CH]C=NO,O=C(O)[CH-]C=NO,220
N#Cc1ccc(C=N[O])cc1,N#Cc1ccc(C=N[O-])cc1,236
[O]C=NO,[O-]C=NO,240
[O]N=Cc1ccc([N+](=O)[O-])cc1,O=[N+]([O-])c1ccc(C=N[O-])cc1,248
[O]C(=O)CC=NO,O=C([O-])CC=NO,358